Computed acidities (isolated molecules, 298.15 K, ±2 kJ/mol)

O=C(OC1(C(=O)OCBr)CCCCCC1)C1CNCCCO1

| ion formed | atom | deprotonation enthalpy (kJ/mol) |
| --- | --- | --- |
| O=C(OC1(C(=O)OCBr)CCCCCC1)[C-]1CNCCCO1 | C | 1487.4 |
| O=C(OC1(C(=O)OCBr)CCCCCC1)C1C[N-]CCCO1 | N | 1569.0 |

O=CC1NCCS1

| ion formed | atom | deprotonation enthalpy (kJ/mol) |
| --- | --- | --- |
| O=C[C-]1NCCS1 | C | 1505.1 |

C=CC[SiH2]OCB(O)O

| ion formed | atom | deprotonation enthalpy (kJ/mol) |
| --- | --- | --- |
| C=CC[SiH2]OCB([O-])O | O | 1495.4 |